**Bond dissociation enthalpies, computed (isolated molecules, 298.15 K, machine-learned potential, ±0.5 kcal/mol)**

CSCC(=O)N(C)CF:

bond	radicals formed	bond dissociation enthalpy (kcal/mol)
C-F	[CH2]N(C)C(=O)CSC + fluorine atom, [F]	109.4
C-H	CSCC(=O)N(C)[CH]F + hydrogen atom, [H]	98.6
C-N	C[N]C(=O)CSC + [CH2]F	95.4
C-H	[CH2]N(CF)C(=O)CSC + hydrogen atom, [H]	95.0
C-H	[CH2]SCC(=O)N(C)CF + hydrogen atom, [H]	94.6
C-N	CSC[C]=O + C[N]CF	92.5
C-N	CSCC(=O)[N]CF + methyl radical, [CH3]	91.7
C-H	CS[CH]C(=O)N(C)CF + hydrogen atom, [H]	87.9
C-C	[CH2]SC + CN([C]=O)CF	78.7
C-S	methyl radical, [CH3] + CN(CF)C(=O)C[S]	75.6
C-S	C[S] + [CH2]C(=O)N(C)CF	69.9

CN(C)COC(=O)CCN:

bond	radicals formed	bond dissociation enthalpy (kcal/mol)
N-H	CN(C)COC(=O)CC[NH] + hydrogen atom, [H]	101.0
C-O	CN(C)C[O] + NCC[C]=O	100.2
C-H	CN(C)[CH]OC(=O)CCN + hydrogen atom, [H]	96.5
C-H	CN(C)COC(=O)[CH]CN + hydrogen atom, [H]	96.2
C-H	[CH2]N(C)COC(=O)CCN + hydrogen atom, [H]	95.6
C-C	CN(C)CO[C]=O + [CH2]CN	93.0
C-H	CN(C)COC(=O)C[CH]N + hydrogen atom, [H]	92.1
C-N	[CH2]CC(=O)OCN(C)C + amino radical, [NH2]	86.7
C-O	[CH2]N(C)C + NCCC([O])=O	85.9
C-N	C[N]C + [CH2]OC(=O)CCN	83.4
C-N	methyl radical, [CH3] + C[N]COC(=O)CCN	82.1
C-C	[CH2]C(=O)OCN(C)C + [CH2]N	80.1

C#Cc1ccccc1CO:

bond	radicals formed	bond dissociation enthalpy (kcal/mol)
C-C	[C]#C + OCc1[c]cccc1	140.7
C-H	[C]#Cc1ccccc1CO + hydrogen atom, [H]	130.4
C-H	C#Cc1[c]cccc1CO + hydrogen atom, [H]	113.9
C-H	C#Cc1c[c]ccc1CO + hydrogen atom, [H]	113.2
C-H	C#Cc1ccc[c]c1CO + hydrogen atom, [H]	113.0
C-H	C#Cc1cc[c]cc1CO + hydrogen atom, [H]	112.9
O-H	C#Cc1ccccc1C[O] + hydrogen atom, [H]	105.0
C-C	C#Cc1[c]cccc1 + [CH2]O	101.3
C-O	C#Cc1ccccc1[CH2] + hydroxyl radical, [OH]	81.3
C-H	C#Cc1ccccc1[CH]O + hydrogen atom, [H]	81.0

CC(=O)NCOc1cccc(N)c1:

bond	radicals formed	bond dissociation enthalpy (kcal/mol)
C-H	CC(=O)NCOc1[c]ccc(N)c1 + hydrogen atom, [H]	115.5
C-H	CC(=O)NCOc1cc[c]c(N)c1 + hydrogen atom, [H]	114.2
C-H	CC(=O)NCOc1[c]c(N)ccc1 + hydrogen atom, [H]	113.4
C-H	CC(=O)NCOc1c[c]cc(N)c1 + hydrogen atom, [H]	112.5
N-H	CC(=O)[N]COc1cccc(N)c1 + hydrogen atom, [H]	109.5
C-N	CC(=O)NCOc1c[c]ccc1 + amino radical, [NH2]	104.6
C-O	CC(=O)NC[O] + Nc1c[c]ccc1	102.5
C-H	[CH2]C(=O)NCOc1cccc(N)c1 + hydrogen atom, [H]	98.6
C-N	CC([NH])=O + [CH2]Oc1cccc(N)c1	97.0
C-N	acetyl radical, C[C]=O + [NH]COc1cccc(N)c1	97.0
C-H	CC(=O)N[CH]Oc1cccc(N)c1 + hydrogen atom, [H]	95.7
N-H	CC(=O)NCOc1cccc([NH])c1 + hydrogen atom, [H]	90.9
C-C	methyl radical, [CH3] + Nc1cccc(OCN[C]=O)c1	89.2
C-O	[CH2]NC(C)=O + Nc1cccc([O])c1	63.3

CN(CO)C(=O)CS(C)(=O)=O:

bond	radicals formed	bond dissociation enthalpy (kcal/mol)
O-H	CN(C[O])C(=O)CS(C)(=O)=O + hydrogen atom, [H]	109.5
C-H	[CH2]S(=O)(=O)CC(=O)N(C)CO + hydrogen atom, [H]	104.7
C-H	CN(CO)C(=O)[CH]S(C)(=O)=O + hydrogen atom, [H]	100.9
C-N	C[N]CO + CS(=O)(=O)C[C]=O	98.8
C-H	[CH2]N(CO)C(=O)CS(C)(=O)=O + hydrogen atom, [H]	97.1
C-N	C[N]C(=O)CS(C)(=O)=O + [CH2]O	94.8
C-N	methyl radical, [CH3] + CS(=O)(=O)CC(=O)[N]CO	94.4
C-O	[CH2]N(C)C(=O)CS(C)(=O)=O + hydroxyl radical, [OH]	94.2
C-H	CN([CH]O)C(=O)CS(C)(=O)=O + hydrogen atom, [H]	93.7
C-C	CN([C]=O)CO + [CH2]S(C)(=O)=O	92.1
C-S	CN(CO)C(=O)C[S](=O)=O + methyl radical, [CH3]	75.9
C-S	[CH2]C(=O)N(C)CO + C[S](=O)=O	70.8

CC(C)c1ccc(C(C)C)nc1:

bond	radicals formed	bond dissociation enthalpy (kcal/mol)
C-H	CC(C)c1c[c]c(C(C)C)nc1 + hydrogen atom, [H]	112.4
C-H	CC(C)c1[c]cc(C(C)C)nc1 + hydrogen atom, [H]	111.1
C-H	CC(C)c1[c]nc(C(C)C)cc1 + hydrogen atom, [H]	106.6
C-H	[CH2]C(C)c1ccc(C(C)C)cn1 + hydrogen atom, [H]	102.3
C-C	isopropyl radical, C[CH]C + CC(C)c1cc[c]cn1	101.7
C-H	[CH2]C(C)c1ccc(C(C)C)nc1 + hydrogen atom, [H]	101.6
C-C	CC(C)c1cc[c]nc1 + isopropyl radical, C[CH]C	97.9
C-H	C[C](C)c1ccc(C(C)C)nc1 + hydrogen atom, [H]	88.0
C-H	C[C](C)c1ccc(C(C)C)cn1 + hydrogen atom, [H]	86.5
C-C	C[CH]c1ccc(C(C)C)cn1 + methyl radical, [CH3]	77.1
C-C	methyl radical, [CH3] + C[CH]c1ccc(C(C)C)nc1	76.6

CC(=O)NC(=O)CC(=O)c1ccc(N)cc1:

bond	radicals formed	bond dissociation enthalpy (kcal/mol)
N-H	CC(=O)[N]C(=O)CC(=O)c1ccc(N)cc1 + hydrogen atom, [H]	113.9
C-H	CC(=O)NC(=O)CC(=O)c1c[c]c(N)cc1 + hydrogen atom, [H]	113.5
C-H	CC(=O)NC(=O)CC(=O)c1[c]cc(N)cc1 + hydrogen atom, [H]	111.7
C-N	CC(=O)NC(=O)CC(=O)c1cc[c]cc1 + amino radical, [NH2]	106.8
C-C	CC(=O)NC(=O)C[C]=O + Nc1cc[c]cc1	103.0
C-N	CC([NH])=O + Nc1ccc(C(=O)C[C]=O)cc1	102.4
C-N	acetyl radical, C[C]=O + [NH]C(=O)CC(=O)c1ccc(N)cc1	101.5
C-H	[CH2]C(=O)NC(=O)CC(=O)c1ccc(N)cc1 + hydrogen atom, [H]	97.7
N-H	CC(=O)NC(=O)CC(=O)c1ccc([NH])cc1 + hydrogen atom, [H]	93.3
C-H	CC(=O)NC(=O)[CH]C(=O)c1ccc(N)cc1 + hydrogen atom, [H]	91.4
C-C	methyl radical, [CH3] + Nc1ccc(C(=O)CC(=O)N[C]=O)cc1	90.3
C-C	CC(=O)N[C]=O + [CH2]C(=O)c1ccc(N)cc1	82.8
C-C	[CH2]C(=O)NC(C)=O + Nc1ccc([C]=O)cc1	80.5

OB(O)Nc1c[nH]nn1:

bond	radicals formed	bond dissociation enthalpy (kcal/mol)
B-O	hydroxyl radical, [OH] + O[B]Nc1c[nH]nn1	149.8
C-N	[NH]B(O)O + [c]1c[nH]nn1	125.5
C-H	OB(O)Nc1[c][nH]nn1 + hydrogen atom, [H]	122.4
O-H	[O]B(O)Nc1c[nH]nn1 + hydrogen atom, [H]	120.6
B-N	O[B]O + [NH]c1c[nH]nn1	118.4
N-H	OB(O)[N]c1c[nH]nn1 + hydrogen atom, [H]	102.8
N-H	OB(O)NC1=C[N]N=N1 + hydrogen atom, [H]	92.1